Reaction enthalpies from bond strengths, computed (isolated molecules, 298.15 K, bond dissociation enthalpies in kcal/mol, from a machine-learned potential, ±0.6 kcal/mol)

CN(C)CC=CC(=O)CC(F)(F)F + C → CCN(C)C + C=CC(=O)CC(F)(F)F
Broken: C-C in CN(C)CC=CC(=O)CC(F)(F)F 93.9, C-H in C 104.7
Formed: C-C in CCN(C)C 81.2, C-H in C=CC(=O)CC(F)(F)F 110.6
ΔH = 198.6 - 191.8 = 6.8 kcal/mol

COC(=O)N1CCC(c2ccccc2)CC1=O + C → CC(=O)N1CCC(c2ccccc2)CC1=O + CO
Broken: C-O in COC(=O)N1CCC(c2ccccc2)CC1=O 95.8, C-H in C 104.7
Formed: C-C in CC(=O)N1CCC(c2ccccc2)CC1=O 88.4, O-H in CO 104.7
ΔH = 200.5 - 193.1 = 7.4 kcal/mol

COC(=O)CNCOC(C)=O + Br → COC(=O)CBr + CC(=O)OCN
Broken: C-N in COC(=O)CNCOC(C)=O 81.2, Br-H in Br 87.2
Formed: C-Br in COC(=O)CBr 62.8, N-H in CC(=O)OCN 103.4
ΔH = 168.4 - 166.2 = 2.2 kcal/mol

O=[N+]([O-])c1nc(-c2ccccc2)cs1 + ClCl → Cl + O=[N+]([O-])c1nc(-c2ccccc2)c(Cl)s1
Broken: H-C in O=[N+]([O-])c1nc(-c2ccccc2)cs1 117.8, Cl-Cl in ClCl 57.8
Formed: H-Cl in Cl 103.0, C-Cl in O=[N+]([O-])c1nc(-c2ccccc2)c(Cl)s1 95.6
ΔH = 175.6 - 198.6 = -23.0 kcal/mol

CCC1C=CCOO1 + S → CS + CC1C=CCOO1
Broken: C-C in CCC1C=CCOO1 91.4, S-H in S 90.9
Formed: C-S in CS 74.4, C-H in CC1C=CCOO1 103.5
ΔH = 182.3 - 177.9 = 4.4 kcal/mol

O=COCc1ccccc1 + Cl → O=COCl + Cc1ccccc1
Broken: O-C in O=COCc1ccccc1 78.8, Cl-H in Cl 103.0
Formed: O-Cl in O=COCl 49.5, C-H in Cc1ccccc1 89.5
ΔH = 181.8 - 139.0 = 42.8 kcal/mol